# Calculated bond strengths (gas phase, 298.15 K, ±0.5 kcal/mol)

## CCc1ccccc1N

bond  radicals formed                          bond dissociation enthalpy (kcal/mol)
C-H   CCc1c[c]ccc1N + [H] (hydrogen atom)      113.4
C-H   CCc1ccc[c]c1N + [H] (hydrogen atom)      112.9
C-H   CCc1cc[c]cc1N + [H] (hydrogen atom)      112.6
C-H   CCc1[c]cccc1N + [H] (hydrogen atom)      112.0
C-N   CCc1[c]cccc1 + [NH2] (amino radical)     103.7
C-C   [CH2]C (ethyl radical) + Nc1[c]cccc1     102.5
C-H   [CH2]Cc1ccccc1N + [H] (hydrogen atom)    100.5
N-H   CCc1ccccc1[NH] + [H] (hydrogen atom)     89.5
C-H   C[CH]c1ccccc1N + [H] (hydrogen atom)     87.2
C-C   [CH3] (methyl radical) + [CH2]c1ccccc1N  76.7

## COC1CC(NC(C)=O)(N(C)C)OCO1

bond  radicals formed                                       bond dissociation enthalpy (kcal/mol)
N-H   COC1CC([N]C(C)=O)(N(C)C)OCO1 + [H] (hydrogen atom)    108.2
C-H   COC1[CH]C(NC(C)=O)(N(C)C)OCO1 + [H] (hydrogen atom)   103.3
C-H   [CH2]C(=O)NC1(N(C)C)CC(OC)OCO1 + [H] (hydrogen atom)  98.7
C-H   COC1CC(NC(C)=O)(N(C)C)O[CH]O1 + [H] (hydrogen atom)   98.0
C-H   [CH2]OC1CC(NC(C)=O)(N(C)C)OCO1 + [H] (hydrogen atom)  98.0
C-N   COC1CC([NH])(N(C)C)OCO1 + C[C]=O (acetyl radical)     95.4
C-H   CO[C]1CC(NC(C)=O)(N(C)C)OCO1 + [H] (hydrogen atom)    95.1
C-H   [CH2]N(C)C1(NC(C)=O)CC(OC)OCO1 + [H] (hydrogen atom)  93.7
C-O   C[O] (methoxy radical) + CC(=O)NC1(N(C)C)C[CH]OCO1    91.9
C-N   COC1C[C](N(C)C)OCO1 + CC([NH])=O                      91.7
C-C   COC1CC(N[C]=O)(N(C)C)OCO1 + [CH3] (methyl radical)    88.1
C-O   [CH3] (methyl radical) + CC(=O)NC1(N(C)C)CC([O])OCO1  84.1
C-N   C[N]C1(NC(C)=O)CC(OC)OCO1 + [CH3] (methyl radical)    79.2
C-N   COC1C[C](NC(C)=O)OCO1 + C[N]C                         77.9

## C[N+]([O-])=CC(C)(C)C

bond  radicals formed                                   bond dissociation enthalpy (kcal/mol)
C-H   C[N+]([O-])=[C]C(C)(C)C + [H] (hydrogen atom)     111.3
C-C   [CH]=[N+](C)[O-] + C[C](C)C (tert-butyl radical)  103.4
C-H   [CH2]C(C)(C)C=[N+](C)[O-] + [H] (hydrogen atom)   102.3
C-H   [CH2][N+]([O-])=CC(C)(C)C + [H] (hydrogen atom)   95.6
C-C   C[C](C)C=[N+](C)[O-] + [CH3] (methyl radical)     64.8

## COP(=O)(OC)OCC(O)CSC

bond  radicals formed                                 bond dissociation enthalpy (kcal/mol)
O-P   CO[P](=O)OC + CSCC(O)C[O]                       114.8
O-P   C[O] (methoxy radical) + CO[P](=O)OCC(O)CSC     114.2
O-H   COP(=O)(OC)OCC([O])CSC + [H] (hydrogen atom)    108.8
C-H   COP(=O)(OC)O[CH]C(O)CSC + [H] (hydrogen atom)   100.8
C-H   [CH2]OP(=O)(OC)OCC(O)CSC + [H] (hydrogen atom)  100.2
C-O   COP(=O)(OC)OC[CH]CSC + [OH] (hydroxyl radical)  98.2
C-H   [CH2]SCC(O)COP(=O)(OC)OC + [H] (hydrogen atom)  96.0
C-H   COP(=O)(OC)OCC(O)[CH]SC + [H] (hydrogen atom)   95.6
C-O   COP([O])(=O)OC + [CH2]C(O)CSC                   94.7
C-O   [CH3] (methyl radical) + COP([O])(=O)OCC(O)CSC  92.9
C-H   COP(=O)(OC)OC[C](O)CSC + [H] (hydrogen atom)    89.3
C-C   [CH2]OP(=O)(OC)OC + CSC[CH]O                    87.8
C-C   COP(=O)(OC)OC[CH]O + [CH2]SC                    75.7
C-S   [CH2]C(O)COP(=O)(OC)OC + C[S]                   74.8
C-S   COP(=O)(OC)OCC(O)C[S] + [CH3] (methyl radical)  73.1

## Cc1ccccc1CN

bond  radicals formed                         bond dissociation enthalpy (kcal/mol)
C-H   Cc1cc[c]cc1CN + [H] (hydrogen atom)     112.8
C-H   Cc1c[c]ccc1CN + [H] (hydrogen atom)     112.6
C-H   Cc1[c]cccc1CN + [H] (hydrogen atom)     112.4
C-H   Cc1ccc[c]c1CN + [H] (hydrogen atom)     112.2
C-C   [CH3] (methyl radical) + NCc1[c]cccc1   102.8
N-H   Cc1ccccc1C[NH] + [H] (hydrogen atom)    100.3
C-C   Cc1[c]cccc1 + [CH2]N                    94.8
C-H   [CH2]c1ccccc1CN + [H] (hydrogen atom)   89.7
C-H   Cc1ccccc1[CH]N + [H] (hydrogen atom)    83.3
C-N   [CH2]c1ccccc1C + [NH2] (amino radical)  72.7

## C=NCc1ccc(N)cc1

bond  radicals formed                           bond dissociation enthalpy (kcal/mol)
C-H   C=NCc1c[c]c(N)cc1 + [H] (hydrogen atom)   113.0
C-H   C=NCc1[c]cc(N)cc1 + [H] (hydrogen atom)   112.4
C-N   C=NCc1cc[c]cc1 + [NH2] (amino radical)    103.9
C-H   [CH]=NCc1ccc(N)cc1 + [H] (hydrogen atom)  97.0
C-C   [CH2]N=C + Nc1cc[c]cc1                    90.5
N-H   C=NCc1ccc([NH])cc1 + [H] (hydrogen atom)  90.1
C-H   C=N[CH]c1ccc(N)cc1 + [H] (hydrogen atom)  75.7
C-N   C=[N] + [CH2]c1ccc(N)cc1                  59.5

## Nc1nc(C(F)(F)F)cs1

bond  radicals formed                              bond dissociation enthalpy (kcal/mol)
C-H   Nc1nc(C(F)(F)F)[c]s1 + [H] (hydrogen atom)   120.2
C-F   Nc1nc([C](F)F)cs1 + [F] (fluorine atom)      119.8
C-C   Nc1n[c]cs1 + F[C](F)F                        111.5
C-N   [NH2] (amino radical) + FC(F)(F)c1cs[c]n1    107.5
N-H   [NH]c1nc(C(F)(F)F)cs1 + [H] (hydrogen atom)  90.3

## NCNC(=O)c1cccc(S)c1

bond  radicals formed                                 bond dissociation enthalpy (kcal/mol)
C-H   NCNC(=O)c1cc[c]c(S)c1 + [H] (hydrogen atom)     113.3
C-H   NCNC(=O)c1c[c]cc(S)c1 + [H] (hydrogen atom)     112.9
C-H   NCNC(=O)c1[c]c(S)ccc1 + [H] (hydrogen atom)     111.8
C-H   NCNC(=O)c1[c]ccc(S)c1 + [H] (hydrogen atom)     111.5
N-H   NC[N]C(=O)c1cccc(S)c1 + [H] (hydrogen atom)     106.7
N-H   [NH]CNC(=O)c1cccc(S)c1 + [H] (hydrogen atom)    101.8
C-C   NCN[C]=O + Sc1c[c]ccc1                          101.2
C-N   [NH]CN + O=[C]c1cccc(S)c1                       96.9
C-H   N[CH]NC(=O)c1cccc(S)c1 + [H] (hydrogen atom)    93.1
C-N   [CH2]N + [NH]C(=O)c1cccc(S)c1                   91.2
C-S   NCNC(=O)c1c[c]ccc1 + [SH] (sulfanyl radical)    87.9
C-N   [NH2] (amino radical) + [CH2]NC(=O)c1cccc(S)c1  82.7
S-H   NCNC(=O)c1cccc([S])c1 + [H] (hydrogen atom)     80.8